**Bond lengths and angles (calculated, isolated molecules, atoms numbered as in the SMILES, hydrogens last)**

**C=C(C)[C@@H]1CC[C@@H](CC)C1=O**

bond: length (Å)
C1=C2: 1.334
C2-C3: 1.500
C2-C4: 1.501
C4-C5: 1.534
C5-C6: 1.532
C6-C7: 1.529
C7-C8: 1.520
C8-C9: 1.522
C7-C10: 1.524
C10=O11: 1.206
C10-C4: 1.532
C1-H12: 1.081
C1-H13: 1.081
C3-H14: 1.087
C3-H15: 1.091
C3-H16: 1.091
C4-H17: 1.096
C5-H18: 1.088
C5-H19: 1.092
C6-H20: 1.088
C6-H21: 1.094
C7-H22: 1.098
C8-H23: 1.090
C8-H24: 1.093
C9-H25: 1.090
C9-H26: 1.089
C9-H27: 1.091

angle: value (degrees)
C1-C2-C3: 122.0
C1-C2-C4: 121.0
C3-C2-C4: 117.0
C2-C4-C5: 117.3
C2-C4-C10: 114.0
C5-C4-C10: 103.0
C4-C5-C6: 103.7
C5-C6-C7: 103.8
C6-C7-C8: 117.1
C6-C7-C10: 103.7
C8-C7-C10: 112.9
C7-C8-C9: 112.7
C7-C10-O11: 125.2
C7-C10-C4: 109.4

**C=C(C)[C@@H]1CC[C@H](CC)C1=O**

bond: length (Å)
C1=C2: 1.335
C2-C3: 1.500
C2-C4: 1.515
C4-C5: 1.529
C5-C6: 1.535
C6-C7: 1.528
C7-C8: 1.520
C8-C9: 1.522
C7-C10: 1.524
C10=O11: 1.207
C10-C4: 1.537
C1-H12: 1.080
C1-H13: 1.081
C3-H14: 1.088
C3-H15: 1.090
C3-H16: 1.092
C4-H17: 1.092
C5-H18: 1.092
C5-H19: 1.088
C6-H20: 1.092
C6-H21: 1.088
C7-H22: 1.098
C8-H23: 1.090
C8-H24: 1.093
C9-H25: 1.090
C9-H26: 1.089
C9-H27: 1.091

angle: value (degrees)
C1-C2-C3: 121.7
C1-C2-C4: 123.3
C3-C2-C4: 115.0
C2-C4-C5: 116.3
C2-C4-C10: 108.4
C5-C4-C10: 103.1
C4-C5-C6: 105.2
C5-C6-C7: 104.1
C6-C7-C8: 116.7
C6-C7-C10: 104.2
C8-C7-C10: 112.6
C7-C8-C9: 112.5
C7-C10-O11: 124.9
C7-C10-C4: 109.7

**Clc1cc2cccc(Cl)c2[nH]1**

bond: length (Å)
Cl1-C2: 1.703
C2:C3: 1.363
C3:C4: 1.435
C4:C5: 1.401
C5:C6: 1.383
C6:C7: 1.405
C7:C8: 1.380
C8-Cl9: 1.729
C8:C10: 1.390
C10:N11: 1.370
N11:C2: 1.373
C10:C4: 1.411
C3-H12: 1.075
C5-H13: 1.081
C6-H14: 1.080
C7-H15: 1.080
N11-H16: 1.003

angle: value (degrees)
Cl1-C2-C3: 129.7
Cl1-C2-N11: 119.3
C3-C2-N11: 111.0
C2-C3-C4: 106.0
C3-C4-C5: 134.2
C3-C4-C10: 106.8
C5-C4-C10: 119.1
C4-C5-C6: 118.8
C5-C6-C7: 121.7
C6-C7-C8: 120.0
C7-C8-Cl9: 122.0
C7-C8-C10: 118.8
Cl9-C8-C10: 119.2
C8-C10-N11: 130.1

**O=C(Nc1cnsn1)NC1CCCCC1**

bond: length (Å)
O1=C2: 1.218
C2-N3: 1.406
N3-C4: 1.372
C4:C5: 1.433
C5:N6: 1.313
N6:S7: 1.628
S7:N8: 1.638
C2-N9: 1.345
N9-C10: 1.453
C10-C11: 1.526
C11-C12: 1.525
C12-C13: 1.525
C13-C14: 1.525
C14-C15: 1.525
N8:C4: 1.319
C15-C10: 1.522
N3-H16: 1.005
C5-H17: 1.080
N9-H18: 1.010
C10-H19: 1.092
C11-H20: 1.090
C11-H21: 1.095
C12-H22: 1.091
C12-H23: 1.094
C13-H24: 1.091
C13-H25: 1.094
C14-H26: 1.094
C14-H27: 1.091
C15-H28: 1.091
C15-H29: 1.096

angle: value (degrees)
O1-C2-N3: 118.4
O1-C2-N9: 125.4
N3-C2-N9: 116.2
C2-N3-C4: 130.6
N3-C4-C5: 122.7
N3-C4-N8: 124.2
C5-C4-N8: 113.1
C4-C5-N6: 113.6
C5-N6-S7: 107.5
N6-S7-N8: 98.6
S7-N8-C4: 107.2
C2-N9-C10: 120.7
N9-C10-C11: 111.6
N9-C10-C15: 109.4